Calculated positions (Å), relaxed molecules. Atoms in no particular order

C1: at (0.800, -1.405, 0.739)
S2: at (-0.253, 0.795, -2.316)
H3: at (-0.728, -4.240, 3.668)
H4: at (-0.499, 4.319, -3.002)
H5: at (-1.176, -1.561, 1.582)
H6: at (0.929, 1.872, 1.074)
C7: at (-0.351, 3.337, -2.582)
O8: at (1.153, -3.388, 2.718)
C9: at (0.219, 1.760, -0.968)
C10: at (0.113, 3.096, -1.261)
H11: at (0.361, 3.869, -0.550)
O12: at (-1.057, -3.644, 2.983)
H13: at (-0.765, -2.843, 0.466)
C14: at (0.738, -0.117, 0.527)
H15: at (1.718, -1.943, 0.536)
C16: at (-0.361, -2.204, 1.255)
C17: at (0.031, -3.119, 2.384)
H18: at (-0.940, 2.067, -4.278)
C19: at (-0.590, 2.180, -3.266)
C20: at (0.657, 1.173, 0.291)

SMILES: O=C(O)CC=C=Cc1cccs1

H1: at (-1.249, 1.788, 0.696)
O2: at (1.591, 0.918, -1.527)
H3: at (1.281, -1.052, -0.970)
C4: at (1.194, -0.049, -0.551)
O5: at (-2.007, -0.365, 1.255)
C6: at (-2.528, -1.239, 2.235)
H7: at (-1.903, -1.237, 3.132)
N8: at (-0.309, 1.603, 0.372)
H9: at (-0.021, -0.655, 1.729)
F10: at (3.731, 0.988, -0.921)
H11: at (-0.684, -1.744, 0.476)
H12: at (1.808, 0.055, 0.340)
C13: at (-1.100, 0.095, -1.392)
H14: at (-0.068, 2.291, -0.328)
N15: at (-1.761, -0.034, -2.332)
H16: at (-2.594, -2.259, 1.849)
F17: at (3.141, -0.360, -2.479)
C18: at (-0.248, 0.268, -0.188)
F19: at (3.087, 1.767, -2.824)
C20: at (-0.706, -0.723, 0.877)
H21: at (-3.521, -0.883, 2.485)
C22: at (2.867, 0.826, -1.929)

SMILES: COC[C@](N)(C#N)COC(F)(F)F

H1: at (-2.315, -0.312, -3.022)
H2: at (1.993, 0.933, 3.418)
C3: at (-0.256, -0.847, -3.207)
H4: at (2.183, -0.240, -0.973)
H5: at (0.731, -1.005, 1.583)
C6: at (0.101, -0.132, 1.770)
Si7: at (0.566, 0.564, 3.470)
N8: at (-2.402, -0.889, 1.827)
C9: at (-1.140, 0.299, -1.314)
C10: at (0.125, 0.322, -0.727)
H11: at (-1.981, 0.735, -0.792)
C12: at (1.015, -0.843, -2.660)
C13: at (0.328, 0.904, 0.644)
H14: at (-0.253, 1.759, 3.736)
C15: at (-1.286, -0.582, 1.792)
C16: at (-1.340, -0.286, -2.558)
C17: at (1.194, -0.255, -1.413)
F18: at (-0.440, -1.412, -4.410)
H19: at (1.834, -1.287, -3.203)
H20: at (1.347, 1.285, 0.734)
H21: at (-0.347, 1.748, 0.799)
H22: at (0.340, -0.457, 4.506)

SMILES: N#C[C@H]([SiH3])Cc1ccc(F)cc1

C1: at (-2.241, 2.684, -0.049)
N2: at (0.027, -0.103, 0.629)
C3: at (-0.768, 0.901, -1.481)
H4: at (-0.039, -0.027, 1.629)
H5: at (-2.834, 3.402, 0.503)
N6: at (1.529, -1.766, 1.119)
C7: at (-0.718, 0.837, -0.091)
H8: at (1.041, -1.895, 1.989)
C9: at (2.407, -2.803, 0.756)
N10: at (-2.303, 2.767, -1.381)
F11: at (3.372, -2.920, 1.695)
H12: at (-0.201, 0.221, -2.092)
H13: at (2.841, -2.610, -0.218)
C14: at (-1.477, 1.755, 0.636)
C15: at (-1.570, 1.880, -2.056)
C16: at (0.965, -0.973, 0.127)
O17: at (1.298, -1.044, -1.033)
H18: at (-1.622, 1.947, -3.135)
F19: at (1.767, -4.001, 0.735)
H20: at (-1.474, 1.747, 1.718)

SMILES: O=C(Nc1ccncc1)NC(F)F

C1: at (1.217, 1.015, 1.506)
H2: at (-1.493, 0.276, -2.478)
C3: at (2.159, 0.721, 2.631)
H4: at (-0.698, -3.888, -2.516)
H5: at (0.794, -0.557, -1.257)
H6: at (-1.107, 1.784, 0.521)
H7: at (1.873, -0.215, 3.107)
C8: at (0.434, 0.224, -0.592)
H9: at (-2.814, -0.356, -1.515)
H10: at (0.652, 1.206, -1.012)
H11: at (2.127, 1.532, 3.349)
H12: at (-1.226, -0.671, 0.403)
C13: at (-1.736, -0.412, -1.666)
O14: at (-1.700, 1.294, -0.062)
C15: at (-0.993, -2.896, -2.279)
O16: at (1.214, 0.028, 0.605)
H17: at (3.168, 0.599, 2.242)
C18: at (-1.345, -1.773, -2.019)
O19: at (0.541, 2.014, 1.414)
C20: at (-1.067, 0.077, -0.382)

SMILES: C#CC[C@H](O)COC(C)=O

H1: at (-1.319, -0.918, -1.071)
H2: at (-0.015, 0.761, 3.178)
C3: at (0.227, -0.545, 1.509)
O4: at (0.729, -0.187, -3.369)
C5: at (1.125, -0.033, -0.896)
B6: at (0.220, -0.377, -2.124)
H7: at (0.093, -0.419, -4.049)
O8: at (-1.048, -0.854, -1.989)
H9: at (0.434, -1.497, 1.984)
H10: at (-1.502, -0.012, 2.641)
H11: at (2.104, 0.413, -1.042)
C12: at (0.722, -0.292, 0.325)
H13: at (-0.207, 1.922, 1.078)
C14: at (-0.583, 0.458, 2.291)
O15: at (-0.979, 1.579, 1.535)

SMILES: OCC=C=CB(O)O